Isomers (calculated, gas phase, 298.15 K):

**C17H29NO3S (±0.014 eV)**

isomer: relative enthalpy (eV)
O[C@@H](N[C@@]12CCC[C@H]1CCO2)[C@@]12CCCOCC[C@@H]1SCC2: 0.562
O[C@@H](N[C@@]12CCC[C@@H]1CCO2)[C@]12CCCOCC[C@H]1SCC2: 0.068
O[C@@H](N[C@@]12CCC[C@@H]1CCO2)[C@]12CCCOCC[C@@H]1SCC2: 0.050
O[C@@H](N[C@@]12CCC[C@@H]1CCO2)[C@@]12CCCOCC[C@H]1SCC2: 0.000

**C10H10O4 (±0.01 eV)**

O=C(O)C/C(O)=C\Oc1ccccc1: 0.017
O=C(O)C/C(O)=C/Oc1ccccc1: 0.000

**C6H8FNO3 (±0.02 eV)**

O=C1CC[C@@H](F)C[C@@H]1[N+](=O)[O-]: 3.878
O=C(O)[C@@H]1CCN(F)C(=O)C1: 2.443
O=C1NC(=O)[C@@H](CF)[C@@H]1CO: 0.528
O=C(O)N1CC[C@@H](F)CC1=O: 0.000